Isomers, calculated (gas phase, 298.15 K):

C18H31NO3S (±1.4 kJ/mol):

isomer: relative enthalpy (kJ/mol)
- O=S(=O)(NC1CCCC1)[C@@]12CC[C@@H]3CCC[C@@H]3C[C@@H]1CCOC2: 7.8
- O=S(=O)(NC1CCCC1)[C@@]12CC[C@@H]3CCC[C@H]3C[C@H]1CCOC2: 2.6
- O=S(=O)(NC1CCCC1)[C@@]12CC[C@@H]3CCC[C@H]3C[C@@H]1CCOC2: 1.6
- O=S(=O)(NC1CCCC1)[C@@]12CC[C@H]3CCC[C@@H]3C[C@@H]1CCOC2: 0.0

C10H12O (±2 kJ/mol):

- CC#C[C@@H]1C=C(CC(C)=O)C1: 250.4
- C/C=C(/c1ccco1)C1CC1: 142.6
- c1ccc(OC2CCC2)cc1: 61.2
- c1ccc([C@@H]2CCOC2)cc1: 0.0

C13H18N2O (±3 kJ/mol):

- C=C[C@@H](OC/C=C/N(C)C)c1ccncc1: 250.3
- O=C(NCCC1CCCC1)c1ccncc1: 10.9
- CC(=O)NC1CCN(c2ccccc2)CC1: 0.0

C10H16FNO3 (±1 kJ/mol):

- COC(=O)[C@@H]1CC[C@H](F)[C@@H](NC(C)=O)C1: 6.9
- COC(=O)[C@@H]1CC[C@H](F)[C@H](NC(C)=O)C1: 1.6
- COC(=O)[C@@H]1CC[C@@H](F)[C@H](NC(C)=O)C1: 0.1
- COC(=O)[C@@H]1CC[C@@H](F)[C@@H](NC(C)=O)C1: 0.0

C11H11FN6O3S2 (±4 kJ/mol):

- CS(=O)(=O)[C@@H](Sc1occc1[C@H](C#N)NN)c1cc(F)nnn1: 371.6
- O=C(Oc1nnsc1NC(=O)n1cnc(F)c1)N1CCCSC1: 0.0

C9H17F3OS2Si (±1.1 kJ/mol):

- C[Si](C)(C)[C@@H]1C[C@H](OC(F)(F)F)[C@H](S)CS1: 2.8
- C[Si](C)(C)[C@@H]1C[C@H](OC(F)(F)F)[C@@H](S)CS1: 1.1
- C[Si](C)(C)[C@@H]1C[C@@H](OC(F)(F)F)[C@H](S)CS1: 0.3
- C[Si](C)(C)[C@@H]1C[C@@H](OC(F)(F)F)[C@@H](S)CS1: 0.0

C7H12F3N3O4 (±1.1 kJ/mol):

- CN[C@@H]1C[C@H]([N+](=O)[O-])C[C@@H](OC(F)(F)F)NO1: 9.3
- CN[C@@H]1C[C@@H]([N+](=O)[O-])C[C@H](OC(F)(F)F)NO1: 7.7
- CN[C@@H]1C[C@@H]([N+](=O)[O-])C[C@@H](OC(F)(F)F)NO1: 5.7
- CN[C@@H]1C[C@H]([N+](=O)[O-])C[C@H](OC(F)(F)F)NO1: 0.0

C11H9NO (±1 kJ/mol):

- CC(=O)/C=C\c1cccc(C#N)c1: 20.5
- CC(=O)/C=C/c1cccc(C#N)c1: 0.0